Bond lengths and angles of CC(=O)OC/C=C/C(=O)CS (calculated, gas phase, atoms numbered as in the SMILES, hydrogens last):

{"bond": "C1-C2", "length_angstrom": 1.498}
{"bond": "C2=O3", "length_angstrom": 1.202}
{"bond": "C2-O4", "length_angstrom": 1.350}
{"bond": "O4-C5", "length_angstrom": 1.428}
{"bond": "C5-C6", "length_angstrom": 1.485}
{"bond": "C6=C7", "length_angstrom": 1.334}
{"bond": "C7-C8", "length_angstrom": 1.483}
{"bond": "C8=O9", "length_angstrom": 1.215}
{"bond": "C8-C10", "length_angstrom": 1.511}
{"bond": "C10-S11", "length_angstrom": 1.815}

{"angle": "C1-C2-O3", "value_degrees": 126.0}
{"angle": "C1-C2-O4", "value_degrees": 110.8}
{"angle": "O3-C2-O4", "value_degrees": 123.2}
{"angle": "C2-O4-C5", "value_degrees": 114.7}
{"angle": "O4-C5-C6", "value_degrees": 109.5}
{"angle": "C5-C6-C7", "value_degrees": 125.7}
{"angle": "C6-C7-C8", "value_degrees": 120.2}
{"angle": "C7-C8-O9", "value_degrees": 123.0}
{"angle": "C7-C8-C10", "value_degrees": 116.5}
{"angle": "O9-C8-C10", "value_degrees": 120.5}
{"angle": "C8-C10-S11", "value_degrees": 109.8}